# Proton affinities (computed, gas phase, 298.15 K, from a machine-learned potential, ±2 kJ/mol)

## Cc1ccc(C(C)(O)C#N)cc1

ion formed	atom	proton affinity (kJ/mol)
Cc1ccc(C(C)(O)C#[NH+])cc1	N	806.5

## Cc1ccc(C(O)(C#N)CC(C)(C)C)cc1

ion formed	atom	proton affinity (kJ/mol)
Cc1ccc(C(O)(C#[NH+])CC(C)(C)C)cc1	N	816.6

## N#CC(O)(C#N)CCCl

ion formed	atom	proton affinity (kJ/mol)
N#CC(O)(C#[NH+])CCCl	N	748.1
N#CC([OH2+])(C#N)CCCl	O	700.1

## N#CC(O)(C#N)Cc1ccc(F)cc1

ion formed	atom	proton affinity (kJ/mol)
N#CC(O)(C#[NH+])Cc1ccc(F)cc1	N	748.3
N#CC([OH2+])(C#N)Cc1ccc(F)cc1	O	690.0

## N#CC(O)(CB(O)O)B(O)O

ion formed	atom	proton affinity (kJ/mol)
[NH+]#CC(O)(CB(O)O)B(O)O	N	825.6
N#CC([OH2+])(CB(O)O)B(O)O	O	807.8
N#CC(O)(CB(O)[OH2+])B(O)O	O	782.0
N#CC(O)(CB(O)O)B(O)[OH2+]	O	769.0

## N#CC(O)(CB(O)O)OC(F)(F)F

ion formed	atom	proton affinity (kJ/mol)
[NH+]#CC(O)(CB(O)O)OC(F)(F)F	N	770.7
N#CC(O)(CB(O)[OH2+])OC(F)(F)F	O	759.4

## N#CC(O)(CB(O)O)c1ccc(N)cc1

ion formed	atom	proton affinity (kJ/mol)
N#CC(O)(CB(O)O)c1ccc([NH3+])cc1	N	872.8
N#CC([OH2+])(CB(O)O)c1ccc(N)cc1	O	832.5
[NH+]#CC(O)(CB(O)O)c1ccc(N)cc1	N	829.7
N#CC(O)(CB(O)[OH2+])c1ccc(N)cc1	O	787.6

## N#CC(O)(CBr)c1ccc(Cl)cc1

ion formed	atom	proton affinity (kJ/mol)
[NH+]#CC(O)(CBr)c1ccc(Cl)cc1	N	787.4
N#CC([OH2+])(CBr)c1ccc(Cl)cc1	O	742.1

## N#CC(O)(CC(F)F)c1ccc(C(F)(F)F)cc1

ion formed	atom	proton affinity (kJ/mol)
[NH+]#CC(O)(CC(F)F)c1ccc(C(F)(F)F)cc1	N	783.7
N#CC([OH2+])(CC(F)F)c1ccc(C(F)(F)F)cc1	O	735.0

## N#CC(O)(CC(N)=O)c1ccc(C(F)(F)F)cc1

ion formed	atom	proton affinity (kJ/mol)
N#CC(O)(CC(N)=[OH+])c1ccc(C(F)(F)F)cc1	O	863.5
[NH+]#CC(O)(CC(N)=O)c1ccc(C(F)(F)F)cc1	N	808.3

## N#CC(O)(CC1CCC1)C(F)(F)F

ion formed	atom	proton affinity (kJ/mol)
[NH+]#CC(O)(CC1CCC1)C(F)(F)F	N	763.4
N#CC([OH2+])(CC1CCC1)C(F)(F)F	O	708.5

## N#CC(O)(CC=O)c1ccc(C(F)(F)F)cc1

ion formed	atom	proton affinity (kJ/mol)
[NH+]#CC(O)(CC=O)c1ccc(C(F)(F)F)cc1	N	789.4
N#CC(O)(CC=[OH+])c1ccc(C(F)(F)F)cc1	O	787.1